Calculated positions (pm), a relaxed molecule. Atoms in the order of the SMILES, hydrogens last

**COc1ccc(-c2cc(OC)n[nH]2)cc1**

Aromatic bonds: C3:C4, C3:C15, C4:C5, C5:C6, C6:C14, C7:C8, C7:N13, C8:C9, C9:N12, N12:N13, C14:C15

Angles: C1–O2–C3 117°, O2–C3–C4 124°, O2–C3–C15 116°, C4–C3–C15 120°, C3–C4–C5 120°, C4–C5–C6 121°, C5–C6–C7 120°, C5–C6–C14 118°, C7–C6–C14 121°, C6–C7–C8 131°, C6–C7–N13 123°, C8–C7–N13 106°, C7–C8–C9 104°, C8–C9–O10 124°, C8–C9–N12 113°, O10–C9–N12 123°, C9–O10–C11 115°, C9–N12–N13 103°, C7–N13–N12 113°, C6–C14–C15 121°, C3–C15–C14 120°

atom,x (pm),y (pm),z (pm)
C1,-302.8,383.9,-196.5
O2,-163.0,363.7,-203.3
C3,-113.8,253.3,-141.5
C4,-191.5,159.7,-73.7
C5,-130.3,49.5,-14.5
C6,7.4,31.3,-20.6
C7,69.3,-85.1,42.5
C8,31.9,-159.8,152.4
C9,131.6,-258.9,162.3
O10,134.6,-353.6,257.4
C11,244.7,-443.4,248.2
N12,223.7,-249.0,67.8
N13,184.0,-140.4,-3.4
C14,84.2,127.0,-88.3
C15,24.5,236.2,-148.5
H16,-322.4,475.9,-250.5
H17,-356.8,301.9,-244.0
H18,-336.1,394.5,-93.2
H19,-298.7,170.3,-67.2
H20,-191.3,-24.1,36.0
H21,-51.6,-143.7,218.1
H22,233.3,-512.5,331.1
H23,242.7,-496.9,153.4
H24,338.9,-389.4,256.1
H25,232.3,-118.2,-88.3
H26,191.9,117.2,-91.5
H27,83.3,310.5,-200.4